Enthalpies of homolysis of CS(=O)(=O)C1CCN(C(F)(F)F)C1 (computed, isolated molecules, 298.15 K, from a machine-learned potential, ±0.02 eV)

bond: radicals formed; enthalpy of homolysis (eV)
C-S: [CH3] + O=[S](=O)C1CCN(C(F)(F)F)C1; 3.132
C-S: C[S](=O)=O + FC(F)(F)N1C[CH]CC1; 3.008
C-N: CS(=O)(=O)C1CC[N]C1 + F[C](F)F; 4.093
C-F: CS(=O)(=O)C1CCN([C](F)F)C1 + [F]; 5.429
C-H: [CH2]S(=O)(=O)C1CCN(C(F)(F)F)C1 + [H]; 4.511
C-H: CS(=O)(=O)[C]1CCN(C(F)(F)F)C1 + [H]; 4.241
C-H: CS(=O)(=O)C1[CH]CN(C(F)(F)F)C1 + [H]; 4.195
C-H: CS(=O)(=O)C1C[CH]N(C(F)(F)F)C1 + [H]; 4.070
C-H: CS(=O)(=O)C1[CH]N(C(F)(F)F)CC1 + [H]; 3.962